Conformers, computed (isolated molecules, atoms numbered as in the SMILES, hydrogens last, ±0.1 kcal/mol)

**CO[C@@]1(OC(F)(F)F)C[C@@H](/C=N/c2ccnnc2)CC[C@@](O)(F)C1**

{"conformer": "1", "shape": "C1-O2-C3-O4 -53°; O2-C3-O4-C5 -71°; C3-O4-C5-F6 41°; C9-C10-C11-N12 131°; C11-N12-C13-C14 -133°", "relative_energy_kcal_per_mol": 0.00}
{"conformer": "2", "shape": "C1-O2-C3-O4 57°; O2-C3-O4-C5 71°; C3-O4-C5-F6 81°; C9-C10-C11-N12 148°; C11-N12-C13-C14 -54°", "relative_energy_kcal_per_mol": 0.44}
{"conformer": "3", "shape": "C1-O2-C3-O4 -59°; O2-C3-O4-C5 -63°; C3-O4-C5-F6 43°; C9-C10-C11-N12 -3°; C11-N12-C13-C14 130°", "relative_energy_kcal_per_mol": 0.95}
{"conformer": "4", "shape": "C1-O2-C3-O4 66°; O2-C3-O4-C5 -163°; C3-O4-C5-F6 -45°; C9-C10-C11-N12 146°; C11-N12-C13-C14 -136°", "relative_energy_kcal_per_mol": 1.11}
{"conformer": "5", "shape": "C1-O2-C3-O4 65°; O2-C3-O4-C5 -163°; C3-O4-C5-F6 77°; C9-C10-C11-N12 146°; C11-N12-C13-C14 47°", "relative_energy_kcal_per_mol": 1.29}

**CC(C)(C)CNC(=O)NCC(=O)O**

{"conformer": "1", "shape": "C1-C2-C5-N6 -60°; C2-C5-N6-C7 99°; C5-N6-C7-O8 2°; N6-C7-N9-C10 179°; C7-N9-C10-C11 75°; hydrogen bond O13-H···O8 1.74 Å", "relative_energy_kcal_per_mol": 0.00}
{"conformer": "2", "shape": "C1-C2-C5-N6 180°; C2-C5-N6-C7 99°; C5-N6-C7-O8 3°; N6-C7-N9-C10 164°; C7-N9-C10-C11 -72°", "relative_energy_kcal_per_mol": 0.08}
{"conformer": "3", "shape": "C1-C2-C5-N6 -179°; C2-C5-N6-C7 -106°; C5-N6-C7-O8 4°; N6-C7-N9-C10 -167°; C7-N9-C10-C11 124°", "relative_energy_kcal_per_mol": 0.40}
{"conformer": "4", "shape": "C1-C2-C5-N6 -180°; C2-C5-N6-C7 97°; C5-N6-C7-O8 5°; N6-C7-N9-C10 -167°; C7-N9-C10-C11 78°", "relative_energy_kcal_per_mol": 0.45}
{"conformer": "5", "shape": "C1-C2-C5-N6 178°; C2-C5-N6-C7 106°; C5-N6-C7-O8 167°; N6-C7-N9-C10 179°; C7-N9-C10-C11 75°; hydrogen bond O13-H···O8 1.73 Å", "relative_energy_kcal_per_mol": 0.62}